Enthalpies of isomers, calculated (isolated molecules, 298.15 K, from a machine-learned potential, ±0.4 kcal/mol):

C14H16NO3PS

isomer	enthalpy above the lowest of these (kcal/mol)
C#CC(=O)N1CO[C@]2([C@@H](O)c3sccc3P(C)C)C[C@H]12	0.6
C#CC(=O)N1CO[C@]2([C@H](O)c3sccc3P(C)C)C[C@H]12	0.0

C9H14BrN

isomer	enthalpy above the lowest of these (kcal/mol)
C=C[C@H](Br)N/C=C/C1CCC1	50.1
N#CC[C@H](Br)CCC1CCC1	25.7
N#CCCC[C@H](Br)C1CCC1	22.6
CC[C@H]1CC[C@@H](C#N)[C@@H](Br)C1	0.0